Calculated geometry (isolated molecules, Å, at the energy minimum)

OB(O)[C@@H]1CCSC[C@@H]2CCC[C@]21/C=C/c1cnco1, C14H20BNO3S:

40
C14H20BNO3S
C -4.107 1.756 -2.835
H -4.835 1.680 -3.623
O -1.007 -3.231 1.351
C -0.484 0.406 -0.331
O -2.168 -1.322 2.007
H -2.890 -1.954 1.986
H 1.495 2.135 -0.667
C 0.320 -0.990 1.589
H 2.013 -2.021 -2.576
C 2.013 0.159 -0.004
O -3.224 0.742 -2.720
C 2.084 1.673 0.128
H 3.538 -0.744 -1.273
C -2.431 1.096 -1.655
C 1.547 -1.222 -2.003
H 0.874 -0.687 -2.671
H 1.351 1.521 3.798
H 2.731 0.614 -2.029
C -2.885 2.293 -1.200
H 2.650 -0.283 0.765
H 1.178 -1.621 1.860
S 1.494 2.416 1.679
C 1.413 1.025 2.829
C -1.375 0.172 -1.302
B -0.989 -1.892 1.640
N -3.964 2.703 -1.972
C 0.207 0.109 2.654
H -0.151 -3.572 1.094
H 1.404 -2.473 -0.269
C 2.571 -0.257 -1.393
H -0.678 0.719 2.473
H -2.521 2.880 -0.377
H -0.159 -2.230 -1.041
C 0.611 -0.520 0.131
C 0.781 -1.739 -0.793
H 3.121 1.977 -0.016
H -1.354 -0.740 -1.885
H 2.353 0.472 2.821
H 0.032 -0.391 3.612
H -0.557 1.340 0.217

Rotational constants (GHz): 0.371, 0.228, 0.209

OB(O)[C@@H]1CCSC[C@@H]2CCC[C@]21/C=C\c1cnco1, C14H20BNO3S:

40
C14H20BNO3S
H -3.274 0.862 -0.404
H 0.765 2.266 -2.390
C -0.840 -2.122 1.991
C -0.665 0.730 -4.720
H 2.780 -0.285 1.123
C -2.360 -1.021 0.265
C 1.818 -1.619 2.471
C 0.168 0.195 -2.804
H 0.854 3.205 2.228
H 0.967 -1.729 -0.064
H 2.570 0.370 2.723
H -3.318 -1.223 0.742
O -0.442 -0.334 -3.921
H -1.729 -2.588 2.418
C -2.358 0.292 -0.548
H 2.180 1.075 -0.713
H -0.686 1.703 -0.798
O 2.130 1.960 -0.342
S 0.293 -1.913 3.385
C 0.297 1.529 -3.019
H -1.161 0.539 -5.655
H -2.271 0.090 -1.615
H -1.622 -0.167 2.087
C -0.183 0.013 0.543
B 1.451 1.986 0.841
H -0.409 -2.845 1.296
C 2.059 -0.198 1.942
C 0.858 0.662 1.497
O 1.341 3.221 1.406
H 1.103 -1.640 -2.295
H -2.128 -1.873 -0.376
H 0.299 0.927 2.402
C 0.610 -0.793 -1.828
H 2.624 -1.885 3.156
C -1.249 -0.835 1.303
N -0.253 1.857 -4.253
C -1.135 1.071 -0.040
C 0.497 -0.850 -0.489
H 1.848 -2.354 1.667
H -1.430 1.722 0.788

Rotational constants (GHz): 0.506, 0.230, 0.194

N#Cc1ccc([C@@H](C[C@@H]2CO2)C(=O)O)cc1, C12H11NO3:

27
C12H11NO3
H 3.685 -0.735 -0.191
H -0.142 3.820 -0.602
C -0.298 -2.703 -1.389
C -0.500 3.166 1.411
O 2.846 -0.811 0.282
C 0.163 0.618 0.494
H 0.612 -2.901 -1.944
O -0.559 -3.656 -0.350
H 0.542 -1.449 0.840
H -1.530 -1.192 -0.546
C -0.834 4.478 1.885
H -2.408 -3.319 -1.343
O 2.095 -0.612 -1.820
H 0.453 1.562 -1.415
C 0.499 -0.769 -0.011
C -0.514 2.084 2.291
C 0.174 1.707 -0.380
C -1.394 -3.659 -1.512
H -0.187 -0.021 2.510
H -0.780 2.239 3.327
N -1.101 5.538 2.268
C -0.546 -1.274 -1.009
H -0.532 -0.647 -1.901
C -0.155 2.976 0.072
C -0.182 0.818 1.828
H -1.282 -4.525 -2.151
C 1.874 -0.731 -0.642

Rotational constants (GHz): 1.078, 0.258, 0.236

N#Cc1ccc([C@@H](C[C@H]2CO2)C(=O)O)cc1, C12H11NO3:

27
C12H11NO3
H -0.494 -1.157 -1.765
C -1.515 -1.058 -1.409
H 0.928 -1.127 1.738
C 2.137 1.500 -0.828
H -2.762 -1.088 0.314
H -1.663 1.127 0.212
O -2.277 -0.087 -2.137
H -1.562 1.538 3.564
C -2.589 -1.475 -2.305
C 3.057 0.668 -0.190
H 0.070 2.020 -1.033
C 0.786 1.381 -0.535
O -1.465 1.595 2.605
C 2.620 -0.281 0.737
O -1.440 -0.629 2.877
H -3.537 -1.781 -1.882
H -1.202 -1.871 0.544
N 5.586 0.875 -0.724
H 2.483 2.231 -1.544
C -1.142 0.283 0.662
C -1.373 0.331 2.154
C -1.699 -1.019 0.079
C 0.339 0.436 0.386
C 4.456 0.784 -0.487
H -2.348 -1.879 -3.279
C 1.267 -0.394 1.018
H 3.340 -0.920 1.228

Rotational constants (GHz): 0.733, 0.336, 0.263

C=C[C@@H](S/C=C\C(=O)OC)C(N)=O, C8H11NO3S:

24
C8H11NO3S
H 0.548 -2.983 4.939
O -0.201 -0.397 2.438
H -0.160 2.893 -3.157
C 0.967 -0.732 -0.151
C -0.254 2.590 -2.121
O 0.150 0.210 -4.008
H -1.875 -1.016 -3.187
S 0.030 0.731 -0.120
C 1.136 -1.579 0.877
H -0.924 3.145 -0.189
H -1.760 -0.385 -1.566
O 0.806 -2.312 3.059
H 1.452 -0.951 -1.095
C 0.221 -2.133 4.352
C 0.283 1.210 -1.851
C 0.507 -1.345 2.178
N -1.419 -0.433 -2.509
H -1.168 4.380 -1.537
H -0.863 -2.111 4.276
H 1.354 1.209 -2.060
C -0.812 3.408 -1.231
C -0.329 0.263 -2.892
H 0.565 -1.203 4.796
H 1.748 -2.460 0.758

Rotational constants (GHz): 1.495, 0.328, 0.290

CC(C)c1cccc(CCc2ccccc2)c1, C17H20:

37
C17H20
C 0.038 1.756 -2.153
H -3.115 -1.533 -0.327
C 0.272 -2.985 0.800
C 0.217 1.843 -0.655
H -1.103 0.618 -3.601
H 0.939 -2.086 3.249
C -2.166 -1.945 -0.014
C -0.095 3.021 1.435
H -0.395 2.704 -2.480
C 1.371 1.570 -2.875
H 0.063 -4.357 -0.836
C -1.507 -1.404 1.086
H 1.220 1.552 -3.955
H -2.113 -3.427 -1.568
H 2.064 2.376 -2.637
H 1.174 -0.073 -0.475
C 0.968 0.852 1.439
H -1.943 -0.568 1.618
C -0.239 2.953 0.053
H -0.541 -0.335 -2.222
H 1.838 0.627 -2.589
H -0.234 -0.776 3.310
H 2.260 -0.844 1.554
H -0.446 3.892 1.972
C -0.282 -1.918 1.508
H 2.096 0.046 3.062
C 0.503 1.975 2.125
C -1.602 -3.006 -0.713
H -0.707 3.770 -0.482
C -0.379 -3.527 -0.302
C 0.465 -1.302 2.657
H 0.616 2.028 3.201
H -1.895 0.772 -2.025
C 0.821 0.804 0.055
C 1.549 -0.313 2.189
H 1.222 -3.397 1.118
C -0.935 0.637 -2.523

Rotational constants (GHz): 0.611, 0.405, 0.298